Conformers (computed, isolated molecules, atoms numbered as in the SMILES, hydrogens last, from a machine-learned potential, ±0.004 eV)

**C/C=C/c1nsc(/C(=N\O)[C@@H](O)[C@@H]2CCC[C@H]3CCCC[C@H]32)n1**

| conformer | shape | energy above the lowest (eV) |
| --- | --- | --- |
| 1 | C2-C3-C4-N5 0°; S6-C7-C8-N9 5°; C8-N9-O10-H29 179°; C7-C8-C11-O12 -55°; C8-C11-O12-H31 61°; C11 on C13 axial; C18 on C17 equatorial; C21 on C22 axial; C16 on C17 axial; C13 on C22 equatorial; hydrogen bond O12-H···N23 2.10 Å | 0.000 |
| 2 | C2-C3-C4-N5 180°; S6-C7-C8-N9 3°; C8-N9-O10-H29 179°; C7-C8-C11-O12 -40°; C8-C11-O12-H31 47°; C11 on C13 axial; C18 on C17 equatorial; C21 on C22 axial; C16 on C17 axial; C13 on C22 equatorial; hydrogen bond O12-H···N23 1.93 Å | 0.118 |
| 3 | C2-C3-C4-N5 -177°; S6-C7-C8-N9 0°; C8-N9-O10-H29 180°; C7-C8-C11-O12 54°; C8-C11-O12-H31 -60°; C11 on C13 axial; C18 on C17 equatorial; C21 on C22 axial; C16 on C17 axial; C13 on C22 equatorial; hydrogen bond O12-H···N23 2.00 Å | 0.133 |
| 4 | C2-C3-C4-N5 1°; S6-C7-C8-N9 170°; C8-N9-O10-H29 4°; C7-C8-C11-O12 53°; C8-C11-O12-H31 -168°; C11 on C13 axial; C18 on C17 equatorial; C21 on C22 axial; C16 on C17 axial; C13 on C22 equatorial; hydrogen bond O10-H···N23 1.74 Å | 0.269 |
| 5 | C2-C3-C4-N5 -180°; S6-C7-C8-N9 174°; C8-N9-O10-H29 1°; C7-C8-C11-O12 166°; C8-C11-O12-H31 8°; hydrogen bond O10-H···N23 1.75 Å; hydrogen bond O12-H···N9 1.98 Å | 0.292 |

**C/C=C/c1nsc(/C(=N\O)[C@@H](O)[C@H]2CCC[C@@H]3CCCC[C@@H]32)n1**

| conformer | shape | energy above the lowest (eV) |
| --- | --- | --- |
| 1 | C2-C3-C4-N5 177°; S6-C7-C8-N9 5°; C8-N9-O10-H29 179°; C7-C8-C11-O12 -41°; C8-C11-O12-H31 48°; C11 on C13 equatorial; C18 on C17 axial; C21 on C22 equatorial; C16 on C17 equatorial; C13 on C22 axial; hydrogen bond O12-H···N23 1.94 Å | 0.000 |
| 2 | C2-C3-C4-N5 -180°; S6-C7-C8-N9 -165°; C8-N9-O10-H29 -4°; C7-C8-C11-O12 -33°; C8-C11-O12-H31 166°; C11 on C13 equatorial; C18 on C17 axial; C21 on C22 equatorial; C16 on C17 equatorial; C13 on C22 axial; hydrogen bond O10-H···N23 1.72 Å | 0.123 |
| 3 | C2-C3-C4-N5 -179°; S6-C7-C8-N9 -165°; C8-N9-O10-H29 -5°; C7-C8-C11-O12 -50°; C8-C11-O12-H31 -69°; hydrogen bond O10-H···N23 1.75 Å | 0.224 |
| 4 | C2-C3-C4-N5 179°; S6-C7-C8-N9 -165°; C8-N9-O10-H29 -5°; C7-C8-C11-O12 -51°; C8-C11-O12-H31 -67°; hydrogen bond O10-H···N23 1.75 Å | 0.255 |
| 5 | C2-C3-C4-N5 178°; S6-C7-C8-N9 99°; C8-N9-O10-H29 -178°; C7-C8-C11-O12 153°; C8-C11-O12-H31 26°; C11 on C13 equatorial; C18 on C17 axial; C21 on C22 equatorial; C16 on C17 equatorial; C13 on C22 axial; hydrogen bond O12-H···N9 2.10 Å | 0.276 |

**C/C=C/n1nc(OCC)c2c(C)cnc(OCCl)c21**

| conformer | shape | energy above the lowest (eV) |
| --- | --- | --- |
| 1 | C2-C3-N4-N5 1°; N5-C6-O7-C8 0°; C6-O7-C8-C9 180°; N14-C15-O16-C17 9°; C15-O16-C17-Cl18 81° | 0.000 |
| 2 | C2-C3-N4-N5 0°; N5-C6-O7-C8 2°; C6-O7-C8-C9 79°; N14-C15-O16-C17 8°; C15-O16-C17-Cl18 80° | 0.024 |
| 3 | C2-C3-N4-N5 0°; N5-C6-O7-C8 0°; C6-O7-C8-C9 -180°; N14-C15-O16-C17 0°; C15-O16-C17-Cl18 179° | 0.054 |
| 4 | C2-C3-N4-N5 0°; N5-C6-O7-C8 -3°; C6-O7-C8-C9 -79°; N14-C15-O16-C17 0°; C15-O16-C17-Cl18 179° | 0.078 |

**C/C=C\n1nc(OCC)c2c(C)cnc(OCCl)c21**

| conformer | shape | energy above the lowest (eV) |
| --- | --- | --- |
| 1 | C2-C3-N4-N5 8°; N5-C6-O7-C8 0°; C6-O7-C8-C9 -180°; N14-C15-O16-C17 9°; C15-O16-C17-Cl18 80° | 0.000 |
| 2 | C2-C3-N4-N5 12°; N5-C6-O7-C8 3°; C6-O7-C8-C9 79°; N14-C15-O16-C17 7°; C15-O16-C17-Cl18 81° | 0.020 |
| 3 | C2-C3-N4-N5 -8°; N5-C6-O7-C8 1°; C6-O7-C8-C9 179°; N14-C15-O16-C17 0°; C15-O16-C17-Cl18 -179° | 0.058 |
| 4 | C2-C3-N4-N5 -4°; N5-C6-O7-C8 1°; C6-O7-C8-C9 79°; N14-C15-O16-C17 0°; C15-O16-C17-Cl18 180° | 0.077 |